Computed enthalpies of isomers (isolated molecules, 298.15 K):

C10H11NO (±0.5 kcal/mol)

| isomer | relative enthalpy (kcal/mol) |
| --- | --- |
| C=C(C)c1ccc(C(N)=O)cc1 | 0.0 |
| C=CCc1ccc(C(N)=O)cc1 | 4.2 |
| CC(C)c1cc(O)cc(C#N)c1 | 6.0 |
| NC(=O)c1ccc(C2CC2)cc1 | 9.3 |
| NC(=O)c1ccccc1C1CC1 | 11.8 |

C10H11NO3 (±0.2 kcal/mol)

| isomer | relative enthalpy (kcal/mol) |
| --- | --- |
| C#CC[C@@H]1C(=O)NC(=O)[C@H]1CC(C)=O | 0.0 |
| C#CC[C@@H]1C(=O)NC(=O)[C@@H]1CC(C)=O | 1.4 |

C5H5F3 (±0.18 kcal/mol)

| isomer | relative enthalpy (kcal/mol) |
| --- | --- |
| C=C/C=C/C(F)(F)F | 0.0 |
| C=C/C=C\C(F)(F)F | 2.8 |

C6H6N6S (±0.6 kcal/mol)

| isomer | relative enthalpy (kcal/mol) |
| --- | --- |
| CN(c1ncncn1)c1cnns1 | 0.0 |
| CN(c1ncccn1)c1nnns1 | 6.1 |
| CN(c1cnncn1)c1ncsn1 | 7.2 |
| c1cc(SCc2nnn[nH]2)ncn1 | 7.7 |